**Bond lengths and angles of N/C=C\[C@H]1C[C@@H]1C(F)F, calculated (gas phase, atoms numbered as in the SMILES, hydrogens last)**

bond	length (Å)
N1-C2	1.388
C2=C3	1.341
C3-C4	1.483
C4-C5	1.504
C5-C6	1.500
C6-C7	1.487
C7-F8	1.359
C7-F9	1.371
C6-C4	1.507
N1-H10	1.004
N1-H11	1.007
C2-H12	1.082
C3-H13	1.081
C4-H14	1.084
C5-H15	1.079
C5-H16	1.079
C6-H17	1.081
C7-H18	1.089

angle	value (degrees)
N1-C2-C3	125.9
C2-C3-C4	123.2
C3-C4-C5	120.2
C3-C4-C6	118.7
C5-C4-C6	59.7
C4-C5-C6	60.2
C5-C6-C7	120.3
C5-C6-C4	60.0
C7-C6-C4	119.4
C6-C7-F8	111.3
C6-C7-F9	109.6
F8-C7-F9	106.4